Distorted molecules, computed positions (Å) and forces (eV/Å, ±0.009). Atoms in the order of the SMILES, hydrogens last

CC(C)(C)/C=C/c1ccccc1

Energy above the relaxed shape: 1.50 eV

atom	x (Å)	y (Å)	z (Å)	Fx (eV/Å)	Fy (eV/Å)	Fz (eV/Å)
C1	-0.09	1.67	-2.67	0.04	-1.88	0.15
C2	-0.64	0.25	-2.09	1.49	5.12	1.75
C3	-0.30	-0.77	-3.01	-0.43	-2.11	-2.14
C4	-2.12	0.43	-1.95	-0.97	-2.27	3.40
C5	0.13	0.09	-0.76	-0.81	-0.06	-2.24
C6	-0.39	-0.03	0.45	-2.47	-0.33	-1.34
C7	0.32	-0.33	1.61	-1.64	0.98	4.76
C8	1.64	-0.68	1.73	2.14	-0.45	-0.31
C9	2.30	-0.84	2.96	-1.38	0.28	-1.10
C10	1.58	-0.65	4.15	4.02	-1.22	-1.23
C11	0.30	-0.31	4.07	-4.62	0.93	1.50
C12	-0.41	-0.12	2.86	5.76	-1.63	-0.66
H13	-0.25	2.46	-1.99	-0.70	0.79	0.69
H14	-0.59	1.83	-3.61	-0.14	0.32	-0.36
H15	0.99	1.71	-2.83	-0.01	-0.57	-0.16
H16	0.72	-0.88	-3.18	2.09	0.16	-0.13
H17	-0.72	-0.66	-4.01	-0.30	0.15	0.17
H18	-0.58	-1.72	-2.63	-0.61	-1.03	0.25
H19	-2.64	0.66	-2.81	-0.58	0.04	-1.86
H20	-2.54	-0.56	-1.48	0.43	1.54	-1.05
H21	-2.44	1.18	-1.23	0.46	0.14	0.11
H22	1.18	0.06	-0.88	0.76	-0.07	-0.15
H23	-1.49	0.00	0.53	0.69	0.09	0.06
H24	2.23	-0.83	0.83	-0.20	0.01	0.20
H25	3.34	-1.12	2.87	0.13	-0.04	0.55
H26	2.18	-0.88	5.01	-0.56	0.30	0.80
H27	-0.30	-0.19	5.05	0.94	-0.11	-1.56
H28	-1.38	0.11	2.88	-3.51	0.92	-0.10

CSCC#C[SiH3]

Energy above the relaxed shape: 0.16 eV

atom	x (Å)	y (Å)	z (Å)	Fx (eV/Å)	Fy (eV/Å)	Fz (eV/Å)
C1	1.25	2.01	-0.58	-1.03	0.20	-1.22
S2	-0.28	2.49	0.24	0.93	1.25	0.64
C3	-1.36	1.24	-0.33	-0.06	-1.71	1.27
C4	-0.90	-0.12	0.06	0.21	-1.28	0.29
C5	-0.51	-1.25	0.38	-0.53	2.13	-0.58
Si6	0.13	-2.87	0.85	-0.42	-0.68	0.22
H7	2.00	2.74	-0.37	0.37	0.27	0.43
H8	1.07	2.05	-1.67	0.14	-0.20	0.45
H9	1.52	1.02	-0.29	0.34	-0.42	0.18
H10	-2.32	1.43	0.14	-0.12	0.01	-0.06
H11	-1.47	1.28	-1.37	-0.25	0.07	-1.48
H12	-0.26	-3.20	2.24	0.16	0.16	-0.17
H13	-0.49	-3.90	-0.01	0.05	0.10	-0.02
H14	1.58	-2.94	0.68	0.21	0.10	0.03

NC(=O)[C@@H]1CC[C@@H](c2ccc(N)cc2)C1=O

Energy above the relaxed shape: 8.40 eV

atom	x (Å)	y (Å)	z (Å)	Fx (eV/Å)	Fy (eV/Å)	Fz (eV/Å)
N1	-1.86	-2.87	-3.09	-2.13	0.47	6.38
C2	-2.55	-2.15	-1.91	-8.30	-4.10	-8.17
O3	-3.80	-2.18	-2.15	2.28	0.83	1.69
C4	-2.07	-1.55	-0.75	4.79	-5.06	2.71
C5	-2.88	-0.83	0.22	-0.17	4.89	-1.29
C6	-1.77	0.12	1.03	0.19	-3.10	-5.10
C7	-0.65	0.43	-0.22	-4.33	-2.99	3.16
C8	0.64	0.77	0.28	0.58	0.24	1.46
C9	1.40	-0.01	1.17	-0.90	-3.89	-0.23
C10	2.68	0.35	1.61	-1.82	1.65	-1.24
C11	3.13	1.58	1.31	1.19	5.60	-0.05
N12	4.62	2.09	1.83	-7.54	1.07	-1.85
C13	2.11	2.64	0.66	5.21	-3.73	1.08
C14	0.99	2.10	0.10	0.64	1.70	-0.72
C15	-0.76	-0.91	-1.08	-13.89	8.25	14.06
O16	0.09	-1.12	-1.67	15.84	-6.37	-13.11
H17	-2.35	-2.95	-3.94	-0.75	0.65	-0.84
H18	-1.04	-2.47	-2.92	5.19	1.15	-1.51
H19	-1.63	-2.59	-0.18	-0.72	2.27	-1.16
H20	-3.50	-0.20	-0.50	0.32	-0.22	1.40
H21	-3.57	-1.31	0.86	-0.26	-0.93	0.44
H22	-2.16	0.84	1.64	-0.93	2.19	0.77
H23	-1.36	-0.62	1.64	1.32	-0.95	1.24
H24	-1.17	1.13	-0.80	-0.21	1.51	-0.90
H25	1.05	-1.20	1.42	0.76	3.54	-0.81
H26	3.29	-0.14	2.25	1.37	-2.42	1.63
H27	5.12	1.33	2.13	2.07	-1.57	0.09
H28	4.86	2.89	1.26	0.98	-0.73	0.16
H29	2.66	3.46	0.24	-0.54	0.88	0.28
H30	0.46	2.81	-0.57	-0.24	-0.83	0.40

OCc1cc(-c2ccc(F)cc2)[nH]n1

Energy above the relaxed shape: 0.34 eV

atom	x (Å)	y (Å)	z (Å)	Fx (eV/Å)	Fy (eV/Å)	Fz (eV/Å)
O1	3.03	-1.30	3.60	0.96	-1.74	0.52
C2	2.77	-1.67	2.28	2.04	-1.06	-0.12
C3	1.76	-0.86	1.67	-2.68	1.46	-1.58
C4	1.02	-1.07	0.46	0.98	-0.29	0.03
C5	0.23	0.04	0.31	-0.95	-0.20	-0.58
C6	-0.78	0.42	-0.72	0.65	-1.28	0.51
C7	-1.46	-0.58	-1.42	-0.15	-1.02	-0.42
C8	-2.37	-0.28	-2.43	1.13	1.80	1.36
C9	-2.60	1.06	-2.70	0.09	0.60	0.18
F10	-3.48	1.38	-3.65	-0.22	-0.03	-0.27
C11	-1.97	2.09	-2.03	0.88	-0.99	0.82
C12	-1.02	1.73	-1.03	-0.67	1.60	-0.73
N13	0.44	0.80	1.40	-1.11	1.44	0.17
N14	1.34	0.28	2.23	0.87	-0.51	0.73
H15	2.64	-0.47	3.75	-0.87	1.82	0.29
H16	3.72	-1.59	1.70	-0.58	-0.05	0.22
H17	2.52	-2.74	2.26	-0.13	0.21	0.04
H18	1.16	-1.87	-0.26	-0.12	0.23	0.23
H19	-1.31	-1.65	-1.23	0.16	0.57	0.25
H20	-2.88	-1.00	-2.96	-0.98	-1.60	-1.04
H21	-2.16	3.10	-2.28	-0.08	0.35	-0.07
H22	-0.45	2.51	-0.52	-0.25	-0.18	-0.21
H23	-0.15	1.60	1.70	1.04	-1.13	-0.32

C=C/C=C(\CF)C(=O)Br

Energy above the relaxed shape: 5.46 eV

atom	x (Å)	y (Å)	z (Å)	Fx (eV/Å)	Fy (eV/Å)	Fz (eV/Å)
C1	-0.73	0.16	2.54	-1.16	3.99	11.67
C2	-0.85	-0.27	1.39	4.40	2.59	-6.46
C3	0.10	0.39	0.37	-4.64	-0.68	9.76
C4	0.27	0.05	-0.77	4.42	-3.26	-11.93
C5	-0.07	-1.22	-1.63	-17.25	15.82	6.26
F6	-0.98	-1.79	-0.88	-1.27	-3.62	1.34
C7	1.16	0.85	-1.67	1.74	0.90	-2.89
O8	1.44	0.67	-2.86	-1.22	-0.24	3.32
Br9	2.02	2.51	-0.93	-0.30	-0.36	0.14
H10	-0.27	1.02	3.10	0.53	-0.33	-2.25
H11	-1.32	-0.15	3.47	0.29	-1.04	-1.73
H12	-1.23	-1.14	1.23	-2.78	-4.58	-1.42
H13	0.65	1.12	0.83	1.04	2.37	0.65
H14	0.58	-1.63	-1.99	13.57	-9.41	-7.21
H15	-0.83	-0.59	-2.41	2.64	-2.17	0.75

COCSCCC#N

Energy above the relaxed shape: 9.11 eV

atom	x (Å)	y (Å)	z (Å)	Fx (eV/Å)	Fy (eV/Å)	Fz (eV/Å)
C1	1.06	-1.84	0.85	6.48	2.75	2.90
O2	1.47	-0.44	0.35	0.25	-1.88	9.94
C3	1.36	-0.23	-0.87	7.00	2.13	-5.64
S4	-0.08	-0.26	-1.57	-5.36	-2.78	-4.30
C5	-0.96	1.10	-0.94	2.89	4.54	-2.37
C6	-1.12	1.15	0.52	1.01	7.40	-3.61
C7	-1.97	0.24	0.64	-12.48	-18.09	10.47
N8	-2.62	-0.90	1.42	4.83	8.86	-6.43
H9	1.23	-1.71	2.09	-0.67	-0.54	-3.67
H10	1.99	-2.47	0.44	-2.88	0.58	0.62
H11	0.09	-1.82	0.57	-2.77	-1.61	-0.84
H12	1.95	0.71	-1.16	-1.00	-0.01	0.82
H13	2.15	-0.85	-1.39	-1.40	-0.53	-0.83
H14	-1.96	1.32	-1.36	0.96	-0.65	-0.45
H15	-0.23	1.96	-1.21	-1.45	-0.72	0.13
H16	-0.39	1.36	1.11	5.54	-0.34	3.62
H17	-1.61	2.09	0.74	-0.95	0.88	-0.34